Tautomeric equilibria (computed, isolated molecules, 298.15 K, from a machine-learned potential, ±0.03 eV)

| tautomer A | tautomer B | ΔH (A to B) (eV) | ΔG (A to B) (eV) | B at equilibrium (%) |
| --- | --- | --- | --- | --- |
| CC(C)(C)c1ccc2cc(N)oc2c1 | CC(C)(C)c1ccc2c(c1)OC(=N)C2 | 0.007 | 0.010 | 40 |